**Computed vibrations (isolated molecules, harmonic)**

CP(C)[C@H]1CO[C@H](C(C)(C)C)C1, C10H21OP:

Harmonic vibrations (cm^-1): 27, 48, 95, 101, 146, 195, 206, 206, 213, 226, 253, 262, 276, 281, 292, 320, 350, 378, 396, 466, 491, 538, 690, 705, 729, 748, 820, 824, 857, 878, 921, 934, 951, 953, 961, 965, 966, 990, 1022, 1034, 1070, 1083, 1106, 1118, 1176, 1231, 1250, 1263, 1279, 1297, 1311, 1316, 1329, 1332, 1345, 1386, 1389, 1400, 1403, 1429, 1467, 1469, 1477, 1482, 1483, 1492, 1495, 1498, 1512, 1514, 1522, 1528, 2982, 2987, 3020, 3023, 3024, 3026, 3029, 3033, 3050, 3098, 3100, 3102, 3106, 3108, 3111, 3111, 3118, 3120, 3125, 3126, 3130
Zero-point energy: 8.040 eV
Entropy at 298.15 K (vibrations below 60 cm^-1 counted as 60): 502.6 J/(mol K)
Rotational constants (GHz): 1.665, 0.422, 0.383

CP(C)[C@H]1CO[C@@H](C(C)(C)C)C1, C10H21OP:

Harmonic vibrations (cm^-1): 25, 47, 64, 103, 138, 189, 196, 207, 214, 221, 257, 259, 273, 283, 298, 317, 354, 370, 391, 469, 500, 533, 648, 690, 729, 774, 824, 825, 868, 874, 921, 927, 952, 953, 960, 962, 966, 988, 1020, 1035, 1060, 1093, 1098, 1131, 1185, 1223, 1249, 1265, 1275, 1288, 1307, 1316, 1330, 1336, 1357, 1391, 1394, 1400, 1403, 1429, 1467, 1469, 1477, 1482, 1483, 1492, 1496, 1497, 1512, 1513, 1527, 1530, 2983, 2989, 3016, 3022, 3023, 3024, 3027, 3034, 3051, 3093, 3095, 3099, 3102, 3107, 3111, 3112, 3116, 3120, 3123, 3125, 3128
Zero-point energy: 8.034 eV
Entropy at 298.15 K (vibrations below 60 cm^-1 counted as 60): 507.1 J/(mol K)
Rotational constants (GHz): 1.747, 0.407, 0.370

CP(C)[C@H]1CO[C@](C)(C(=O)[C@@H]2CCc3[nH]nnc3C2)C1, C14H22N3O2P:

Harmonic vibrations (cm^-1): 17, 32, 41, 53, 62, 79, 123, 130, 158, 192, 195, 199, 208, 219, 227, 244, 256, 273, 287, 294, 317, 345, 368, 379, 433, 468, 493, 542, 552, 556, 652, 673, 690, 694, 719, 730, 737, 766, 815, 821, 825, 857, 873, 885, 914, 920, 931, 936, 954, 964, 966, 1007, 1022, 1029, 1060, 1066, 1070, 1086, 1097, 1112, 1145, 1162, 1165, 1199, 1211, 1214, 1244, 1251, 1252, 1267, 1282, 1299, 1310, 1318, 1327, 1332, 1332, 1344, 1367, 1373, 1388, 1397, 1406, 1409, 1466, 1469, 1477, 1482, 1484, 1485, 1490, 1492, 1501, 1503, 1530, 1534, 1647, 1762, 3007, 3016, 3022, 3026, 3033, 3040, 3040, 3047, 3053, 3064, 3078, 3080, 3097, 3101, 3110, 3114, 3122, 3124, 3128, 3131, 3140, 3669
Zero-point energy: 9.619 eV
Entropy at 298.15 K (vibrations below 60 cm^-1 counted as 60): 614.6 J/(mol K)
Rotational constants (GHz): 0.711, 0.144, 0.134

CP(C)[C@H]1CO[C@@](C)(C(=O)[C@H]2CCc3[nH]nnc3C2)C1, C14H22N3O2P:

Harmonic vibrations (cm^-1): 12, 27, 39, 47, 60, 100, 124, 138, 173, 194, 197, 207, 216, 236, 254, 266, 275, 287, 289, 308, 335, 352, 384, 392, 441, 473, 507, 523, 547, 564, 666, 674, 691, 705, 717, 726, 730, 742, 813, 824, 826, 836, 871, 880, 907, 913, 922, 944, 961, 966, 967, 986, 1022, 1026, 1053, 1066, 1073, 1088, 1096, 1112, 1150, 1163, 1170, 1198, 1208, 1220, 1227, 1240, 1250, 1264, 1284, 1288, 1303, 1309, 1317, 1328, 1331, 1341, 1365, 1383, 1387, 1394, 1403, 1408, 1467, 1469, 1477, 1481, 1482, 1487, 1492, 1500, 1502, 1514, 1524, 1533, 1649, 1750, 2980, 3022, 3024, 3025, 3035, 3042, 3043, 3048, 3053, 3056, 3098, 3110, 3111, 3112, 3112, 3121, 3124, 3126, 3128, 3134, 3140, 3666
Zero-point energy: 9.629 eV
Entropy at 298.15 K (vibrations below 60 cm^-1 counted as 60): 605.7 J/(mol K)
Rotational constants (GHz): 0.858, 0.144, 0.141

CP(C)[C@H]1COC[C@](C)(/C=N\O)[C@H]1O, C9H18NO3P:

Harmonic vibrations (cm^-1): 40, 55, 84, 130, 140, 177, 188, 189, 198, 225, 229, 239, 258, 278, 306, 315, 336, 367, 371, 388, 420, 457, 483, 552, 607, 646, 693, 734, 747, 796, 829, 845, 878, 886, 899, 912, 929, 938, 959, 968, 986, 1001, 1040, 1089, 1124, 1142, 1171, 1199, 1209, 1239, 1281, 1309, 1318, 1324, 1333, 1352, 1356, 1362, 1384, 1390, 1406, 1418, 1436, 1466, 1470, 1476, 1483, 1496, 1500, 1509, 1513, 1704, 3004, 3023, 3026, 3028, 3032, 3047, 3071, 3099, 3114, 3116, 3116, 3125, 3128, 3132, 3152, 3166, 3761, 3841
Zero-point energy: 7.387 eV
Entropy at 298.15 K (vibrations below 60 cm^-1 counted as 60): 521.4 J/(mol K)
Rotational constants (GHz): 0.859, 0.473, 0.399

CP(C)[C@H]1COC[C@H]1C(=O)c1nncs1, C9H13N2O2PS:

Harmonic vibrations (cm^-1): 37, 41, 61, 83, 111, 120, 139, 167, 196, 203, 221, 232, 258, 277, 286, 321, 359, 462, 491, 536, 632, 656, 689, 692, 731, 755, 781, 788, 826, 835, 845, 877, 904, 923, 926, 937, 972, 976, 1006, 1045, 1058, 1068, 1101, 1134, 1213, 1227, 1248, 1251, 1268, 1277, 1298, 1318, 1333, 1372, 1402, 1404, 1422, 1467, 1471, 1476, 1478, 1487, 1518, 1526, 1744, 3007, 3022, 3025, 3026, 3051, 3098, 3112, 3112, 3112, 3117, 3129, 3133, 3244
Zero-point energy: 5.898 eV
Entropy at 298.15 K (vibrations below 60 cm^-1 counted as 60): 525.9 J/(mol K)
Rotational constants (GHz): 0.723, 0.387, 0.305